Distorted molecules: calculated positions (bohr), displacements from the relaxed shape (bohr), forces (hartree/bohr, ±0.00018) and work on the way back, half of force times distance (hartree); atoms in the order of the SMILES, hydrogens last

# CS(=O)(=O)CSC[SiH3]

atom x y z dx dy dz Fx Fy Fz work
C1 2.704 -0.006 4.515 -0.126 -0.003 0.253 0.3914 0.2548 -0.6410 0.1061
S2 0.517 2.389 3.028 -0.304 0.073 0.070 0.1183 -0.0788 -0.1500 0.0261
O3 2.010 3.023 0.313 0.063 -0.183 -0.343 -0.0677 -0.0158 0.1042 0.0186
O4 0.150 4.208 4.842 -0.010 0.128 -0.064 -0.0252 0.0747 0.0610 -0.0030
C5 -2.364 0.415 2.353 -0.366 -0.209 0.173 0.0080 0.1239 -0.0329 0.0173
S6 -1.508 -1.533 -0.037 0.104 0.352 0.029 0.0036 -0.0800 -0.0244 0.0142
C7 -1.411 0.027 -3.207 -0.029 0.170 -0.224 0.0498 -0.0683 0.0412 0.0111
Si8 -0.649 -2.841 -5.679 -0.145 -0.525 -0.031 0.0238 0.1594 -0.0017 0.0435
H9 1.961 -0.474 5.571 -0.038 0.244 -0.425 -0.3914 -0.2610 0.5950 0.1508
H10 4.473 1.025 4.718 -0.117 0.045 0.052 -0.0084 0.0009 0.0123 -0.0008
H11 3.159 -1.469 2.978 0.029 0.024 0.093 -0.0140 0.0203 0.0259 -0.0012
H12 -3.345 2.125 1.082 -0.044 0.058 -0.414 0.0048 -0.0378 0.0500 0.0116
H13 -2.841 0.145 4.354 -0.107 0.312 0.423 -0.0185 -0.0162 -0.0157 0.0049
H14 -3.207 0.588 -3.573 -0.020 -0.179 -0.188 -0.0487 0.0315 -0.0149 0.0009
H15 0.141 1.265 -2.731 0.068 -0.035 0.060 -0.0008 0.0165 -0.0210 0.0009
H16 -0.909 -0.589 -7.758 -0.382 0.254 0.256 0.0032 -0.0374 0.0112 0.0039
H17 -2.526 -4.423 -5.763 -0.186 -0.017 0.075 -0.0622 -0.0655 -0.0024 -0.0063
H18 1.911 -3.308 -5.452 -0.128 0.053 -0.244 0.0342 -0.0214 0.0032 0.0031

Sum of the work: 0.4019 hartree. Energy above the relaxed shape: 0.3436 hartree

# N#C[SiH2]Cc1ccncc1

atom x y z dx dy dz Fx Fy Fz work
N1 -1.078 6.371 2.067 -0.035 -0.101 -0.035 0.0766 -0.0555 -0.0499 -0.0023
C2 0.572 5.210 0.948 0.148 -0.130 0.017 -0.1235 0.0940 0.0879 0.0145
Si3 2.670 3.721 -0.996 0.007 0.218 0.034 0.0301 -0.0967 -0.0247 0.0109
C4 0.693 0.727 -2.895 -0.122 -0.242 -0.242 0.0125 0.0349 0.1110 0.0184
C5 -0.129 -1.091 -0.613 0.140 -0.219 0.175 -0.0512 0.1200 -0.1155 0.0268
C6 1.077 -3.203 -0.206 0.018 -0.180 -0.151 0.0929 0.0176 -0.0200 -0.0008
C7 0.116 -4.493 1.691 0.107 0.141 -0.039 0.0287 -0.1399 0.0518 0.0093
N8 -2.076 -4.309 2.732 0.154 -0.059 -0.094 -0.0592 0.0537 0.0284 0.0075
C9 -3.453 -2.083 2.193 0.035 0.096 0.070 -0.0202 -0.0389 -0.0005 0.0022
C10 -2.548 -0.498 0.295 0.055 -0.044 -0.058 -0.0227 -0.0123 0.0471 0.0017
H11 3.958 5.307 -2.703 0.151 0.021 0.124 0.0079 0.0194 -0.0161 0.0002
H12 4.622 2.458 0.736 0.047 0.025 0.059 -0.0117 0.0080 -0.0118 0.0005
H13 2.260 0.234 -3.912 0.181 0.226 0.061 0.0297 -0.0255 -0.0370 0.0013
H14 -0.723 1.845 -3.725 -0.047 -0.013 0.038 -0.0210 0.0008 -0.0176 -0.0002
H15 3.087 -3.277 -0.928 0.203 0.176 -0.059 -0.0290 -0.0143 0.0078 0.0044
H16 1.186 -6.401 2.268 0.172 -0.083 -0.041 -0.0215 0.0428 -0.0095 0.0034
H17 -5.554 -1.830 3.076 -0.254 0.051 0.053 0.0601 -0.0093 -0.0201 0.0084
H18 -3.864 1.058 -0.084 -0.142 -0.133 0.030 0.0215 0.0011 -0.0114 0.0018

Sum of the work: 0.1082 hartree. Energy above the relaxed shape: 0.1163 hartree

# FC(F)(F)[C@H]1N[C@H]1c1ccco1

atom x y z dx dy dz Fx Fy Fz work
F1 -3.747 5.165 -1.993 -0.013 -0.022 -0.028 0.0103 -0.0062 0.0156 0.0002
C2 -2.562 3.434 -0.444 0.036 0.018 0.107 -0.0077 -0.0126 -0.0545 0.0032
F3 -0.127 4.024 -0.395 0.045 0.011 0.001 -0.0078 0.0013 0.0066 0.0002
F4 -3.581 3.597 1.780 0.010 0.025 0.009 -0.0030 0.0077 0.0247 -0.0002
C5 -3.116 0.846 -1.597 -0.032 -0.001 0.048 0.0571 0.0100 -0.0055 0.0011
N6 -1.303 0.003 -3.626 0.022 0.036 -0.058 -0.0153 -0.0053 0.0143 0.0007
C7 -1.511 -1.415 -1.239 -0.040 -0.008 -0.066 0.0320 0.0186 0.0164 0.0013
C8 0.865 -1.392 0.362 0.029 0.033 -0.010 -0.0873 -0.0224 0.0029 0.0016
C9 3.184 -0.694 -0.086 -0.066 0.004 -0.021 0.0487 0.0194 -0.0168 0.0014
C10 4.590 -1.248 2.163 -0.032 0.030 -0.031 0.0305 0.0040 -0.0084 0.0003
C11 2.944 -2.321 3.704 0.014 -0.008 -0.106 -0.0274 -0.0245 0.0766 0.0042
O12 0.530 -2.422 2.799 -0.068 0.001 0.067 0.0244 0.0151 -0.0402 0.0022
H13 -5.004 0.543 -1.948 0.083 0.028 -0.046 -0.0407 -0.0037 -0.0043 0.0016
H14 -2.277 -0.972 -4.974 -0.023 -0.008 -0.019 0.0009 0.0063 0.0019 0.0001
H15 -2.505 -3.160 -1.174 0.008 0.011 -0.027 -0.0060 -0.0126 -0.0031 0.0001
H16 3.899 0.182 -1.802 -0.033 0.017 -0.030 -0.0056 -0.0044 0.0064 0.0000
H17 6.603 -0.988 2.560 0.007 -0.021 0.002 -0.0130 0.0000 -0.0046 0.0001
H18 2.967 -3.014 5.713 -0.100 0.021 0.011 0.0099 0.0093 -0.0278 0.0006

Sum of the work: 0.0184 hartree. Energy above the relaxed shape: 0.0183 hartree

# CC(=O)CCOC(=O)/C=C/c1ccncc1

atom x y z dx dy dz Fx Fy Fz work
C1 -9.949 4.145 1.198 0.000 0.000 0.000 0.0004 0.0003 -0.0002 0.0000
C2 -8.876 1.510 1.230 0.000 0.000 0.000 -0.0004 0.0001 0.0004 0.0000
O3 -10.095 -0.292 1.945 0.000 0.000 0.000 0.0003 0.0000 -0.0001 0.0000
C4 -6.186 1.222 0.312 0.000 0.000 0.000 0.0000 -0.0002 0.0001 0.0000
C5 -5.255 -1.468 0.579 0.000 0.000 0.000 -0.0004 0.0003 -0.0001 0.0000
O6 -2.802 -1.749 -0.559 0.000 0.000 0.000 0.0009 -0.0002 -0.0001 0.0000
C7 -0.849 -0.928 0.841 0.000 0.000 0.000 -0.0012 0.0000 0.0003 0.0000
O8 -1.070 0.019 2.905 0.000 0.000 0.000 0.0003 -0.0001 -0.0003 0.0000
C9 1.565 -1.351 -0.497 0.000 0.000 0.000 0.0010 0.0004 0.0003 0.0000
C10 3.738 -0.680 0.610 0.000 0.000 0.000 0.0004 0.0010 0.0031 0.0000
C11 6.273 -0.978 -0.453 0.000 0.000 0.000 -0.0178 0.0027 0.0093 0.0000
C12 8.366 -0.323 1.005 0.000 0.000 0.000 0.0012 0.0007 0.0013 0.0000
C13 10.777 -0.606 0.001 0.000 0.000 0.000 0.0169 0.0104 0.0257 0.0000
N14 11.233 -1.478 -2.318 0.000 0.000 0.000 0.0398 0.0267 0.0653 0.0000
C15 9.139 -1.959 -3.337 -0.080 0.139 0.376 0.0523 -0.0816 -0.2189 0.0489
C16 6.742 -1.892 -2.885 0.000 0.000 0.000 -0.0831 0.0185 0.0574 0.0000
H17 -9.883 4.906 -0.716 0.000 0.000 0.000 -0.0001 0.0000 0.0001 0.0000
H18 -8.801 5.381 2.381 0.000 0.000 0.000 -0.0002 -0.0002 0.0000 0.0000
H19 -11.883 4.121 1.877 0.000 0.000 0.000 0.0000 0.0000 0.0000 0.0000
H20 -6.108 1.816 -1.665 0.000 0.000 0.000 0.0001 0.0000 -0.0001 0.0000
H21 -4.974 2.513 1.370 0.000 0.000 0.000 -0.0001 0.0000 -0.0001 0.0000
H22 -5.158 -2.016 2.556 0.000 0.000 0.000 -0.0001 -0.0001 -0.0001 0.0000
H23 -6.467 -2.776 -0.430 0.000 0.000 0.000 0.0001 0.0001 0.0000 0.0000
H24 1.464 -2.211 -2.344 0.000 0.000 0.000 -0.0001 -0.0004 -0.0006 0.0000
H25 3.617 0.151 2.478 0.000 0.000 0.000 -0.0006 0.0001 0.0003 0.0000
H26 8.120 0.398 2.900 0.000 0.000 0.000 0.0004 -0.0001 -0.0002 0.0000
H27 12.417 -0.110 1.118 0.000 0.000 0.000 -0.0005 0.0009 0.0021 0.0000
H28 9.614 -2.799 -5.592 0.000 0.000 0.000 -0.0178 0.0215 0.0583 0.0000
H29 5.216 -2.425 -4.134 0.000 0.000 0.000 0.0084 -0.0009 -0.0031 0.0000

Sum of the work: 0.0489 hartree. Energy above the relaxed shape: 0.0537 hartree

# C[S@](=O)/C=C/c1ccncc1

atom x y z dx dy dz Fx Fy Fz work
C1 -6.847 -1.637 -0.754 0.069 0.054 0.018 -0.0515 -0.0116 -0.0465 0.0025
S2 -4.976 -2.613 1.700 -0.076 0.072 -0.078 0.0186 -0.0328 0.0221 0.0027
O3 -5.244 -0.921 3.878 0.011 -0.069 0.020 -0.0066 0.0121 0.0045 0.0004
C4 -2.098 -1.929 0.266 -0.088 -0.004 0.009 0.0113 0.0003 -0.0184 0.0006
C5 -0.591 -0.168 1.247 -0.080 0.023 -0.062 0.0253 -0.0370 -0.0412 0.0002
C6 1.951 0.551 0.466 -0.031 -0.035 0.076 -0.0119 -0.0128 -0.0490 0.0015
C7 3.063 -0.304 -1.839 -0.123 0.208 -0.153 0.0167 -0.0398 0.0102 0.0059
C8 5.570 0.377 -2.453 0.021 0.012 -0.051 -0.0419 -0.0206 0.0066 0.0007
N9 6.766 2.090 -1.086 -0.020 -0.136 0.135 0.0408 0.0137 -0.0380 0.0039
C10 5.611 3.349 0.648 -0.020 0.083 -0.115 -0.0576 -0.0598 0.0295 0.0036
C11 3.210 2.389 1.669 -0.055 -0.134 0.040 0.0596 0.0629 -0.0138 0.0061
H12 -6.547 -2.740 -2.607 -0.042 0.074 -0.161 0.0013 0.0143 0.0320 0.0021
H13 -8.883 -1.958 -0.211 -0.033 0.061 -0.050 0.0211 0.0009 -0.0029 0.0002
H14 -6.651 0.342 -1.110 -0.062 0.033 0.004 0.0054 0.0142 -0.0025 -0.0001
H15 -1.673 -3.046 -1.411 -0.115 -0.021 -0.004 -0.0001 0.0023 0.0035 0.0000
H16 -1.180 0.640 2.848 0.033 -0.092 -0.154 -0.0258 0.0338 0.0617 0.0067
H17 2.271 -2.089 -2.637 -0.049 -0.056 0.100 0.0041 0.0233 -0.0039 0.0009
H18 6.577 -0.591 -3.976 0.069 -0.121 0.028 -0.0028 0.0064 0.0058 0.0004
H19 6.706 4.630 1.653 0.058 -0.136 -0.057 0.0120 0.0288 0.0169 0.0021
H20 2.552 3.556 3.134 0.124 0.116 -0.119 -0.0176 0.0016 0.0235 0.0024

Sum of the work: 0.0430 hartree. Energy above the relaxed shape: 0.0429 hartree